## Computed reaction thermochemistry (isolated molecules, 298.15 K, ±3 kJ/mol)

reaction: type | heat of reaction (kJ/mol)
CCC(=O)CNC(C)=O + C#N -> CCC(O)(C#N)CNC(C)=O: addition of hydrogen cyanide to the carbonyl group | -55
CCC(=O)CNC(C)=O + ClCl -> CCC(=O)C(Cl)NC(C)=O + Cl: chlorination of a saturated carbon | -120
CCC(=O)CNC(C)=O + CO -> CCC(O)(CNC(C)=O)OC: addition of methanol to the carbonyl group | -36
CCC(=O)CNC(C)=O + O -> CC(=O)O + CCC(=O)CN: hydrolysis of the C(=O)-N bond | 28